Conformers, computed (isolated molecules, atoms numbered as in the SMILES, hydrogens last, ±0.004 eV)

O=[N+]([O-])CC(O)(O)OC(F)(F)F:

conformer	shape	energy above the lowest (eV)
1	O1-N2-C4-C5 138°; N2-C4-C5-O6 65°; C4-C5-O6-H15 -49°; C4-C5-O7-H16 -163°; C4-C5-O8-C9 165°; hydrogen bond O6-H···O3 1.95 Å	0.000
2	O1-N2-C4-C5 134°; N2-C4-C5-O6 -172°; C4-C5-O6-H15 -162°; C4-C5-O7-H16 -50°; C4-C5-O8-C9 -86°; hydrogen bond O7-H···O3 1.97 Å	0.052
3	O1-N2-C4-C5 -46°; N2-C4-C5-O6 -59°; C4-C5-O6-H15 169°; C4-C5-O7-H16 -49°; C4-C5-O8-C9 -167°; hydrogen bond O7-H···O1 1.95 Å	0.055
4	O1-N2-C4-C5 47°; N2-C4-C5-O6 61°; C4-C5-O6-H15 -165°; C4-C5-O7-H16 44°; C4-C5-O8-C9 -91°; hydrogen bond O7-H···O1 1.92 Å	0.072
5	O1-N2-C4-C5 50°; N2-C4-C5-O6 59°; C4-C5-O6-H15 -168°; C4-C5-O7-H16 44°; C4-C5-O8-C9 50°; hydrogen bond O7-H···O1 1.93 Å	0.122

O=[N+]([O-])CC(O)(O)[N+](=O)[O-]:

conformer	shape	energy above the lowest (eV)
1	O1-N2-C4-C5 145°; N2-C4-C5-O6 50°; C4-C5-O6-H13 -35°; C4-C5-O7-H14 165°; C4-C5-N8-O9 32°; hydrogen bond O6-H···O3 1.84 Å	0.000
2	O1-N2-C4-C5 49°; N2-C4-C5-O6 62°; C4-C5-O6-H13 177°; C4-C5-O7-H14 45°; C4-C5-N8-O9 24°; hydrogen bond O7-H···O1 1.94 Å	0.016
3	O1-N2-C4-C5 -148°; N2-C4-C5-O6 178°; C4-C5-O6-H13 -155°; C4-C5-O7-H14 -124°; C4-C5-N8-O9 -47°; hydrogen bond O7-H···O10 1.89 Å	0.056
4	O1-N2-C4-C5 -91°; N2-C4-C5-O6 -64°; C4-C5-O6-H13 -173°; C4-C5-O7-H14 175°; C4-C5-N8-O9 -1°	0.221

O=[N+]([O-])CC(O)(O)c1ccc(C(F)(F)F)cc1:

conformer	shape	energy above the lowest (eV)
1	O1-N2-C4-C5 -129°; N2-C4-C5-O6 55°; C4-C5-O6-H20 -173°; C4-C5-O7-H21 46°; C4-C5-C8-C9 -80°; hydrogen bond O7-H···O3 1.94 Å	0.000
2	O1-N2-C4-C5 52°; N2-C4-C5-O6 55°; C4-C5-O6-H20 -172°; C4-C5-O7-H21 46°; C4-C5-C8-C9 101°; hydrogen bond O7-H···O1 1.94 Å	0.000
3	O1-N2-C4-C5 -88°; N2-C4-C5-O6 -48°; C4-C5-O6-H20 -45°; C4-C5-O7-H21 -176°; C4-C5-C8-C9 78°	0.133
4	O1-N2-C4-C5 52°; N2-C4-C5-O6 -69°; C4-C5-O6-H20 42°; C4-C5-O7-H21 172°; C4-C5-C8-C9 -109°; hydrogen bond O6-H···O1 1.97 Å	0.135
5	O1-N2-C4-C5 -89°; N2-C4-C5-O6 168°; C4-C5-O6-H20 175°; C4-C5-O7-H21 44°; C4-C5-C8-C9 100°	0.136

O=[N+]([O-])CC(O)(O)c1ccc(Cl)cc1:

conformer	shape	energy above the lowest (eV)
1	O1-N2-C4-C5 53°; N2-C4-C5-O6 55°; C4-C5-O6-H17 -173°; C4-C5-O7-H18 46°; C4-C5-C8-C9 97°; hydrogen bond O7-H···O1 1.95 Å	0.000
2	O1-N2-C4-C5 125°; N2-C4-C5-O6 69°; C4-C5-O6-H17 -40°; C4-C5-O7-H18 -174°; C4-C5-C8-C9 108°; hydrogen bond O6-H···O3 1.97 Å	0.133
3	O1-N2-C4-C5 89°; N2-C4-C5-O6 48°; C4-C5-O6-H17 44°; C4-C5-O7-H18 175°; C4-C5-C8-C9 101°	0.136

O=[N+]([O-])CC(O)(O)c1cccs1:

conformer	shape	energy above the lowest (eV)
1	O1-N2-C4-C5 131°; N2-C4-C5-O6 66°; C4-C5-O6-H15 -45°; C4-C5-O7-H16 176°; C4-C5-C8-C9 83°; hydrogen bond O6-H···O3 1.94 Å	0.000
2	O1-N2-C4-C5 -52°; N2-C4-C5-O6 -56°; C4-C5-O6-H15 175°; C4-C5-O7-H16 -46°; C4-C5-C8-C9 -95°; hydrogen bond O7-H···O1 1.94 Å	0.012
3	O1-N2-C4-C5 -126°; N2-C4-C5-O6 -68°; C4-C5-O6-H15 40°; C4-C5-O7-H16 178°; C4-C5-C8-C9 -102°; hydrogen bond O6-H···O3 1.95 Å	0.119
4	O1-N2-C4-C5 53°; N2-C4-C5-O6 -67°; C4-C5-O6-H15 40°; C4-C5-O7-H16 -178°; C4-C5-C8-C9 64°; hydrogen bond O6-H···O1 1.96 Å	0.134

O=[N+]([O-])c1ccc(C(O)(O)CCCO)cc1:

conformer	shape	energy above the lowest (eV)
1	O1-N2-C4-C5 2°; C6-C7-C8-O9 -159°; C7-C8-O9-H19 -179°; C7-C8-O10-H20 -60°; C7-C8-C11-C12 -165°; hydrogen bond O9-H···O14 1.77 Å	0.000
2	O1-N2-C4-C5 -179°; C6-C7-C8-O9 -155°; C7-C8-O9-H19 -149°; C7-C8-O10-H20 -66°; C7-C8-C11-C12 -161°; hydrogen bond O9-H···O14 1.83 Å	0.088
3	O1-N2-C4-C5 0°; C6-C7-C8-O9 -163°; C7-C8-O9-H19 -144°; C7-C8-O10-H20 -68°; C7-C8-C11-C12 71°; hydrogen bond O9-H···O14 1.87 Å	0.092
4	O1-N2-C4-C5 0°; C6-C7-C8-O9 -164°; C7-C8-O9-H19 -149°; C7-C8-O10-H20 -66°; C7-C8-C11-C12 70°; hydrogen bond O9-H···O14 1.95 Å	0.127
5	O1-N2-C4-C5 -1°; C6-C7-C8-O9 -18°; C7-C8-O9-H19 176°; C7-C8-O10-H20 59°; C7-C8-C11-C12 -58°	0.132